Computed geometry of C#CC[C@H]1CC[C@H](c2ccc([N+](=O)[O-])cc2)C1=O, C14H13NO3 (isolated molecules, Å, at the energy minimum)

31
C14H13NO3
C -0.305 3.896 -2.598
C 0.015 3.890 -1.436
C 0.380 3.833 -0.021
C -0.107 2.546 0.645
C -1.599 2.236 0.553
C -1.663 0.710 0.670
C -0.493 0.237 -0.193
C -0.004 -1.174 -0.035
C 1.080 -1.617 -0.802
C 1.560 -2.910 -0.673
C 0.940 -3.763 0.228
N 1.441 -5.135 0.368
O 2.393 -5.465 -0.324
O 0.875 -5.867 1.168
C -0.140 -3.364 0.995
C -0.606 -2.062 0.856
C 0.572 1.315 0.052
O 1.748 1.226 -0.189
H -0.572 3.922 -3.625
H 1.465 3.885 0.071
H -0.037 4.698 0.496
H 0.197 2.570 1.697
H -1.977 2.550 -0.421
H -2.181 2.742 1.321
H -2.617 0.298 0.350
H -1.499 0.416 1.709
H -0.770 0.394 -1.245
H 1.557 -0.937 -1.491
H 2.398 -3.263 -1.253
H -0.599 -4.060 1.678
H -1.453 -1.748 1.448

Rotational constants (GHz): 1.249, 0.179, 0.166